Computed heats of reaction (gas phase, 298.15 K, from a machine-learned potential, ±3 kJ/mol):

reaction	type	heat of reaction (kJ/mol)	Gibbs energy of reaction (kJ/mol)
O=CCC(=O)OCF + C#N → N#CC(O)CC(=O)OCF	addition of hydrogen cyanide to the carbonyl group	-67	-17
O=CCC(=O)OCF + ClCl → O=CCC(=O)OC(F)Cl + Cl	chlorination of a saturated carbon	-117	-113
O=CCC(=O)OCF + [H][H] → O=C(CCO)OCF	hydrogenation of the C=O bond	-90	-50
O=CCC(=O)OCF + CO → COC(O)CC(=O)OCF	addition of methanol to the carbonyl group	-59	-3
O=CCC(=O)OCF + ClCl → O=CC(Cl)C(=O)OCF + Cl	chlorination of a saturated carbon	-95	-92
O=CCC(=O)OCF + NO → O=C(CC=NO)OCF + O	oxime formation	-59	-52
O=CCC(=O)OCF + O → O=CCC(=O)O + OCF	hydrolysis of the C(=O)-O bond	-2	-7
O=CCC(=O)OCF + C → CCC=O + O=COCF	exchange of groups with methane	28	21
O=CCC(=O)OCO + OO → O=C(O)CC(=O)OCO + O	oxidation of the C(=O)-H group with hydrogen peroxide	-369	-362
O=CCC(=O)OCO + ClCl → O=CC(Cl)C(=O)OCO + Cl	chlorination of a saturated carbon	-97	-94
O=CCC(=O)OCO + C → CC(=O)OCO + CC=O	exchange of groups with methane	-4	-13
O=CCC(=O)OCO + NO → O=C(CC=NO)OCO + O	oxime formation	-62	-54
O=CCC(=O)OCO + [H][H] → O=C(CCO)OCO	hydrogenation of the C=O bond	-81	-41
O=CCC(=O)OCO + CN → CN=CCC(=O)OCO + O	imine formation with methylamine	-27	-20
O=CCC(=O)OCO + O → O=C(CC(O)O)OCO	hydration of the carbonyl group	-47	5
O=CCC(=O)OCO + C → C=O + CCC(=O)OCO	exchange of groups with methane	31	27
O=CCC(=O)OCc1ccccc1 + CO → COC(O)CC(=O)OCc1ccccc1	addition of methanol to the carbonyl group	-66	-7
O=CCC(=O)OCc1ccccc1 + [H][H] → O=C(CCO)OCc1ccccc1	hydrogenation of the C=O bond	-89	-49
O=CCC(=O)OCc1ccccc1 + ClCl → O=CC(Cl)C(=O)OCc1ccccc1 + Cl	chlorination of a saturated carbon	-98	-94
O=CCC(=O)OCc1ccccc1 + O[N+](=O)[O-] → O=CCC(=O)OCc1cccc([N+](=O)[O-])c1 + O	nitration of the aromatic ring with nitric acid	-125	-118
O=CCC(=O)OCc1ccccc1 + C#N → N#CC(O)CC(=O)OCc1ccccc1	addition of hydrogen cyanide to the carbonyl group	-69	-17
O=CCC(=O)OCc1ccccc1 + C → COC(=O)CC=O + Cc1ccccc1	exchange of groups with methane	18	3
O=CCC(=O)OCc1ccccc1 + C → C=O + CCC(=O)OCc1ccccc1	exchange of groups with methane	33	29
O=CCC(=O)OCc1ccccc1 + ClCl → O=CCC(=O)OC(Cl)c1ccccc1 + Cl	chlorination of a saturated carbon	-120	-118